## Computed bond dissociation enthalpy by substituent (isolated molecules, 298.15 K, from a machine-learned potential, ±2 kJ/mol)

| substituent | molecule | product | bond dissociation enthalpy (kJ/mol) |
| --- | --- | --- | --- |
| dihydroxyboryl | N#CC(N)(C=O)CB(O)O | N#CC([NH])(C=O)CB(O)O + [H] | 445 |
| fluoromethyl | N#CC(N)(C=O)CCF | N#CC([NH])(C=O)CCF + [H] | 433 |
| 4-aminophenyl | N#CC(N)(C=O)Cc1ccc(N)cc1 | N#CC([NH])(C=O)Cc1ccc(N)cc1 + [H] | 429 |
| 2-oxopropyl | CC(=O)CCC(N)(C#N)C=O | CC(=O)CCC([NH])(C#N)C=O + [H] | 434 |
| cyanomethyl | N#CCCC(N)(C#N)C=O | N#CCCC([NH])(C#N)C=O + [H] | 435 |
| H | CC(N)(C#N)C=O | CC([NH])(C#N)C=O + [H] | 431 |
| 4-cyanophenyl | N#Cc1ccc(CC(N)(C#N)C=O)cc1 | N#Cc1ccc(CC([NH])(C#N)C=O)cc1 + [H] | 435 |

| substituent | molecule | product | bond dissociation enthalpy (kJ/mol) |
| --- | --- | --- | --- |
| bromo | CC(CCc1ccccc1)OC(=O)CBr | C[CH]OC(=O)CBr + [CH2]Cc1ccccc1 | 384 |
| 2-hydroxyethyl | CC(CCc1ccccc1)OC(=O)CCCO | C[CH]OC(=O)CCCO + [CH2]Cc1ccccc1 | 384 |
| ethyl | CCCC(=O)OC(C)CCc1ccccc1 | C[CH]OC(=O)CCC + [CH2]Cc1ccccc1 | 377 |
| H | CC(=O)OC(C)CCc1ccccc1 | C[CH]OC(C)=O + [CH2]Cc1ccccc1 | 378 |
| methoxy | COCC(=O)OC(C)CCc1ccccc1 | C[CH]OC(=O)COC + [CH2]Cc1ccccc1 | 381 |
| difluoromethyl | CC(CCc1ccccc1)OC(=O)CC(F)F | C[CH]OC(=O)CC(F)F + [CH2]Cc1ccccc1 | 380 |
| dimethylphosphino | CC(CCc1ccccc1)OC(=O)CP(C)C | C[CH]OC(=O)CP(C)C + [CH2]Cc1ccccc1 | 379 |
| 2-oxopropyl | CC(=O)CCC(=O)OC(C)CCc1ccccc1 | C[CH]OC(=O)CCC(C)=O + [CH2]Cc1ccccc1 | 380 |